Computed conformers of CC(=O)C[C@@](O)(C#N)CC(=O)O (gas phase, atoms numbered as in the SMILES, hydrogens last, from a machine-learned potential, ±0.1 kcal/mol):

| conformer | shape | relative energy (kcal/mol) |
| --- | --- | --- |
| 1 | C1-C2-C4-C5 -103°; C2-C4-C5-O6 55°; C4-C5-O6-H18 -174°; C4-C5-C9-C10 176°; C5-C9-C10-O11 -21°; hydrogen bond O6-H···O11 1.93 Å | 0.00 |
| 2 | C1-C2-C4-C5 -160°; C2-C4-C5-O6 -58°; C4-C5-O6-H18 54°; C4-C5-C9-C10 -63°; C5-C9-C10-O11 14°; hydrogen bond O6-H···O3 1.92 Å | 0.30 |
| 3 | C1-C2-C4-C5 165°; C2-C4-C5-O6 -175°; C4-C5-O6-H18 -177°; C4-C5-C9-C10 174°; C5-C9-C10-O11 -17°; hydrogen bond O6-H···O11 1.96 Å | 0.73 |
| 4 | C1-C2-C4-C5 153°; C2-C4-C5-O6 65°; C4-C5-O6-H18 -53°; C4-C5-C9-C10 -53°; C5-C9-C10-O11 63°; hydrogen bond O6-H···O3 1.98 Å | 0.96 |
| 5 | C1-C2-C4-C5 -48°; C2-C4-C5-O6 -45°; C4-C5-O6-H18 -173°; C4-C5-C9-C10 177°; C5-C9-C10-O11 -22°; hydrogen bond O6-H···O11 1.96 Å | 2.05 |